## Isomers, computed (isolated molecules, 298.15 K)

### C3H5NSSi (±1.2 kJ/mol)

| isomer | ΔH relative to the lowest isomer listed (kJ/mol) |
| --- | --- |
| [SiH3]c1cncs1 | 0 |
| N#CCC([SiH3])=S | 96 |

### C8H8F2N2 (±0.9 kJ/mol)

| isomer | ΔH relative to the lowest isomer listed (kJ/mol) |
| --- | --- |
| FC(F)C/N=C/c1ccncc1 | 0 |
| FC(F)C/N=C\c1ccncc1 | 22 |

### C8H10F3NO4 (±1.1 kJ/mol)

| isomer | ΔH relative to the lowest isomer listed (kJ/mol) |
| --- | --- |
| O=C(O)CC(=O)N[C@]1(C(F)(F)F)CC[C@H]1O | 0 |
| O=C(O)CC(=O)N[C@]1(C(F)(F)F)CC[C@@H]1O | 5 |

### C11H16N2O3S (±3 kJ/mol)

| isomer | ΔH relative to the lowest isomer listed (kJ/mol) |
| --- | --- |
| CC(=O)NCS(=O)(=O)NCCc1ccccc1 | 0 |
| CC(=O)N(c1ccccc1S(N)(=O)=O)C(C)C | 6 |
| CS(=O)(=O)CNC(=O)[C@H](N)Cc1ccccc1 | 8 |
| CCO[C@H]1CCCc2cnc(S(N)(=O)=O)cc21 | 75 |
| COc1ccc(NS(=O)(=O)[C@H]2CCNC2)cc1 | 133 |
| O=S(=O)(N[C@H]1CCCCOC1)c1ccncc1 | 142 |
| OC[C@H]1C[C@H](Sc2ccnnc2)COC[C@H]1O | 233 |
| CO[C@H]1C[C@H](N(C)C)c2cc(/C=N\O)sc2O1 | 306 |

### C9H16ClN3O (±1 kJ/mol)

| isomer | ΔH relative to the lowest isomer listed (kJ/mol) |
| --- | --- |
| NC(=O)N1C[C@H]2CCCN[C@@H](Cl)C[C@H]21 | 0 |
| NC(=O)N1C[C@H]2CCCN[C@H](Cl)C[C@H]21 | 9 |
| NC(=O)N1C[C@H]2CCCN[C@@H](Cl)C[C@@H]21 | 13 |
| NC(=O)N1C[C@H]2CCCN[C@H](Cl)C[C@@H]21 | 22 |

### C9H17ClSSi (±2 kJ/mol)

| isomer | ΔH relative to the lowest isomer listed (kJ/mol) |
| --- | --- |
| C=C[C@H](S/C=C\CCl)[Si](C)(C)C | 0 |
| C=C[C@H](CCl)S/C=C/[Si](C)(C)C | 2 |